Reaction thermochemistry (calculated, isolated molecules, 298.15 K, from a machine-learned potential, ±0.02 eV)

reaction	type	reaction enthalpy (eV)	ΔG (eV)	log10 K
OCC1CCC(O)C1 → C=C1CCC(O)C1 + water, O	loss of water	0.377	-0.142	2.4
OCC1CCC(O)C1 → O=C1CCC(CO)C1 + hydrogen, [H][H]	loss of hydrogen from the alcohol	0.606	0.187	-3.2
NCC1CC(S)C(=O)O1 + methane, C → CC1CC(S)C(=O)O1 + methylamine, CN	exchange of groups with methane	0.238	0.148	-2.5
NCC1CC(S)C(=O)O1 + chlorine, ClCl → NCC1OC(=O)C(S)C1Cl + hydrogen chloride, Cl	chlorination of a saturated carbon	-1.217	-1.199	20.3